# Geometry (computed, isolated molecules, Å, at the energy minimum)

## CCC(=O)[C@H](O)c1ccc(Cl)cc1, C10H11ClO2

Rotational constants (GHz): 1.383, 0.339, 0.308

24
CCC(=O)[C@H](O)c1ccc(Cl)cc1
H 2.75 1.26 2.36
C 2.08 1.75 -0.93
H 0.14 -1.68 -1.48
C -1.97 -0.08 -0.42
C -1.22 -1.27 0.10
H -0.00 -3.02 0.75
C 2.35 1.07 1.38
H 1.41 -0.78 1.91
C 1.59 -0.07 1.12
C 2.58 1.97 0.35
H -1.85 -0.06 -1.51
H -3.95 -0.94 -0.41
H -1.45 0.81 -0.06
C 1.33 0.61 -1.17
H -3.53 -0.08 1.06
C -3.43 -0.06 -0.02
O 0.73 -2.65 0.23
C 1.07 -0.30 -0.15
H 2.29 2.46 -1.72
H 0.95 0.42 -2.16
H -3.92 0.83 -0.40
Cl 3.53 3.39 0.66
O -1.70 -2.06 0.90
C 0.21 -1.52 -0.39

## CC[C@H](O)C(=O)CC#N, C6H9NO2

Rotational constants (GHz): 2.164, 1.205, 1.037

18
CC[C@H](O)C(=O)CC#N
H 1.37 1.11 1.10
C -0.32 -0.40 -0.93
C 1.18 2.15 -0.69
H -1.36 -1.82 1.20
H -1.13 1.12 0.36
O 1.80 -1.32 -0.40
H -1.97 -0.46 2.14
C 1.66 1.00 0.06
H -2.29 -0.01 -0.28
C 1.11 -0.34 -0.44
C -1.21 -0.77 1.42
C -1.30 0.06 0.15
H 0.18 -2.24 -1.20
N 0.78 3.06 -1.29
O -0.62 -1.71 -1.34
H -0.40 0.28 -1.79
H 2.75 0.95 0.01
H -0.24 -0.67 1.91

## CC[C@H](O)C(=O)CCC(C)=O, C8H14O3

Rotational constants (GHz): 2.410, 0.521, 0.501

25
CC[C@H](O)C(=O)CCC(C)=O
C -0.59 0.06 0.33
C 2.11 0.11 1.67
C 2.82 0.29 2.98
H -2.44 0.63 -1.61
C -2.25 -1.01 -3.00
H 2.18 2.05 0.82
H 3.41 1.20 2.98
H 0.82 1.79 1.90
H -2.62 -0.44 -3.85
O -1.03 0.05 1.46
O -2.25 -1.60 -0.17
C -1.68 -0.08 -1.94
H 0.10 1.87 -0.51
H 3.45 -0.57 3.19
H -0.38 -1.53 -1.03
H -1.49 -1.70 -3.36
C 0.54 0.97 -0.08
H 2.08 0.39 3.77
C -1.19 -0.86 -0.72
H -0.85 0.50 -2.36
C 1.41 1.33 1.11
H 1.13 0.49 -0.86
H -2.26 -1.37 0.77
O 2.07 -0.96 1.10
H -3.07 -1.59 -2.59

## CC[C@H](O)C(=O)CCF, C6H11FO2

Rotational constants (GHz): 2.271, 1.062, 0.823

20
CC[C@H](O)C(=O)CCF
F -2.69 -0.11 -0.12
H -0.19 -1.45 -0.27
H 2.34 -1.85 1.41
H 1.63 0.21 -0.73
C -0.08 1.23 0.02
H -0.78 1.96 -1.83
H 2.17 -2.27 -0.29
O 1.90 0.69 1.24
H 1.24 -3.14 0.93
H -0.06 -1.08 1.44
H -0.72 0.20 -1.78
H 1.44 1.44 1.65
C 0.51 -1.15 0.51
C 1.63 -2.16 0.65
H -2.66 1.90 -0.16
C -0.97 1.09 -1.20
C -2.43 1.07 -0.82
O -0.27 2.11 0.83
H -3.07 1.08 -1.69
C 1.06 0.25 0.21